## Electron affinities of radicals, computed (gas phase, 298.15 K, from a machine-learned potential, ±2 kJ/mol)

| radical | anion | electron affinity (kJ/mol) |
| --- | --- | --- |
| [CH2]C(=O)NN1CCN=N1 | [CH2-]C(=O)NN1CCN=N1 | 190 |
| CC(=O)[N]N1CCN=N1 | CC(=O)[N-]N1CCN=N1 | 232 |
| C=CCC(C)([O])OC | C=CCC(C)([O-])OC | 245 |